Effects of one substituent, computed (isolated molecules, 298.15 K, from a machine-learned potential, ±0.5 kcal/mol)

Bond dissociation enthalpy:

substituent: molecule, product, bond dissociation enthalpy (kcal/mol)
- hydroxy: C=Cc1ccc(O)[nH]1, C=CC1=CC=C(O)[N]1 + [H], 75.8
- 2-thienyl: C=Cc1ccc(-c2cccs2)[nH]1, C=CC1=CC=C(c2cccs2)[N]1 + [H], 81.9
- phenyl: C=Cc1ccc(-c2ccccc2)[nH]1, C=CC1=CC=C(c2ccccc2)[N]1 + [H], 83.8
- chloro: C=Cc1ccc(Cl)[nH]1, C=CC1=CC=C(Cl)[N]1 + [H], 84.0
- isopropyl: C=Cc1ccc(C(C)C)[nH]1, C=CC1=CC=C(C(C)C)[N]1 + [H], 86.0
- ethyl: C=Cc1ccc(CC)[nH]1, C=CC1=CC=C(CC)[N]1 + [H], 86.2
- benzyl: C=Cc1ccc(Cc2ccccc2)[nH]1, C=CC1=CC=C(Cc2ccccc2)[N]1 + [H], 86.9
- ethynyl: C#Cc1ccc(C=C)[nH]1, C#CC1=CC=C(C=C)[N]1 + [H], 88.1
- aminomethyl: C=Cc1ccc(CN)[nH]1, C=CC1=CC=C(CN)[N]1 + [H], 88.5
- H: C=Cc1ccc[nH]1, C=CC1=CC=C[N]1 + [H], 88.9
- silyl: C=Cc1ccc([SiH3])[nH]1, C=CC1=CC=C([SiH3])[N]1 + [H], 91.1
- methylsulfonyl: C=Cc1ccc(S(C)(=O)=O)[nH]1, C=CC1=CC=C(S(C)(=O)=O)[N]1 + [H], 91.2

Deprotonation enthalpy:

substituent: molecule, product, deprotonation enthalpy (kcal/mol)
- nitro: CN(CCN)C(=O)C[N+](=O)[O-], CN(CCN)C(=O)[CH-][N+](=O)[O-], 337.7
- carboxy: CN(CCN)C(=O)CC(=O)O, CN(CCN)C(=O)[CH-]C(=O)O, 338.5
- cyano: CN(CCN)C(=O)CC#N, CN(CCN)C(=O)[CH-]C#N, 344.4
- formyl: CN(CCN)C(=O)CC=O, CN(CCN)C(=O)[CH-]C=O, 345.2
- methylsulfonyl: CN(CCN)C(=O)CS(C)(=O)=O, CN(CCN)C(=O)[CH-]S(C)(=O)=O, 348.2
- acetyl: CC(=O)CC(=O)N(C)CCN, CC(=O)[CH-]C(=O)N(C)CCN, 349.0
- carbamoyl: CN(CCN)C(=O)CC(N)=O, CN(CCN)C(=O)[CH-]C(N)=O, 351.5
- methoxycarbonyl: COC(=O)CC(=O)N(C)CCN, COC(=O)[CH-]C(=O)N(C)CCN, 352.3
- trifluoromethyl: CN(CCN)C(=O)CC(F)(F)F, CN(CCN)C(=O)[CH-]C(F)(F)F, 353.1
- ethynyl: C#CCC(=O)N(C)CCN, C#C[CH-]C(=O)N(C)CCN, 355.2
- phenyl: CN(CCN)C(=O)Cc1ccccc1, CN(CCN)C(=O)[CH-]c1ccccc1, 355.3
- vinyl: C=CCC(=O)N(C)CCN, C=C[CH-]C(=O)N(C)CCN, 355.9
- silyl: CN(CCN)C(=O)C[SiH3], CN(CCN)C(=O)[CH-][SiH3], 358.5
- isopropenyl: C=C(C)CC(=O)N(C)CCN, C=C(C)[CH-]C(=O)N(C)CCN, 359.2
- acetamido: CC(=O)NCC(=O)N(C)CCN, CC(=O)N[CH-]C(=O)N(C)CCN, 359.9
- mercapto: CN(CCN)C(=O)CS, CN(CCN)C(=O)[CH-]S, 361.1
- methylthio: CSCC(=O)N(C)CCN, CS[CH-]C(=O)N(C)CCN, 361.5
- bromo: CN(CCN)C(=O)CBr, CN(CCN)C(=O)[CH-]Br, 362.7
- chloro: CN(CCN)C(=O)CCl, CN(CCN)C(=O)[CH-]Cl, 363.2
- hydroxymethyl: CN(CCN)C(=O)CCO, CN(CCN)C(=O)[CH-]CO, 365.7
- benzyl: CN(CCN)C(=O)CCc1ccccc1, CN(CCN)C(=O)[CH-]Cc1ccccc1, 365.9
- tert-butyl: CN(CCN)C(=O)CC(C)(C)C, CN(CCN)C(=O)[CH-]C(C)(C)C, 367.8
- cyclopropyl: CN(CCN)C(=O)CC1CC1, CN(CCN)C(=O)[CH-]C1CC1, 368.9
- isopropyl: CC(C)CC(=O)N(C)CCN, CC(C)[CH-]C(=O)N(C)CCN, 369.1
- acetoxy: CC(=O)OCC(=O)N(C)CCN, CC(=O)O[CH-]C(=O)N(C)CCN, 369.5
- dimethylamino: CN(C)CC(=O)N(C)CCN, CN(C)[CH-]C(=O)N(C)CCN, 369.6
- hydroxy: CN(CCN)C(=O)CO, CN(CCN)C(=O)[CH-]O, 370.1
- ethyl: CCCC(=O)N(C)CCN, CC[CH-]C(=O)N(C)CCN, 370.5
- amino: CN(CCN)C(=O)CN, CN(CCN)C(=O)[CH-]N, 370.5
- aminomethyl: CN(CCN)C(=O)CCN, CN(CCN)C(=O)[CH-]CN, 370.8
- H: CC(=O)N(C)CCN, [CH2-]C(=O)N(C)CCN, 372.2
- methyl: CCC(=O)N(C)CCN, C[CH-]C(=O)N(C)CCN, 372.6
- fluoro: CN(CCN)C(=O)CF, CN(CCN)C(=O)[CH-]F, 372.9
- methoxy: COCC(=O)N(C)CCN, CO[CH-]C(=O)N(C)CCN, 373.0

- dihydroxyboryl: O=C(CC(=O)c1ccccc1)B(O)O, O=C([CH-]C(=O)c1ccccc1)B(O)O, 321.3
- hydroxy: O=C(O)CC(=O)c1ccccc1, O=C(O)[CH-]C(=O)c1ccccc1, 327.0
- mercapto: O=C(S)CC(=O)c1ccccc1, O=C(S)[CH-]C(=O)c1ccccc1, 328.8
- 2-oxopropyl: CC(=O)CC(=O)CC(=O)c1ccccc1, CC(=O)CC(=O)[CH-]C(=O)c1ccccc1, 329.3
- 4-pyridyl: O=C(CC(=O)c1ccncc1)c1ccccc1, O=C([CH-]C(=O)c1ccncc1)c1ccccc1, 332.9
- dimethylphosphino: CP(C)C(=O)CC(=O)c1ccccc1, CP(C)C(=O)[CH-]C(=O)c1ccccc1, 333.8
- H: O=CCC(=O)c1ccccc1, O=C[CH-]C(=O)c1ccccc1, 334.0
- phenoxy: O=C(CC(=O)c1ccccc1)Oc1ccccc1, O=C([CH-]C(=O)c1ccccc1)Oc1ccccc1, 336.8
- phenyl: O=C(CC(=O)c1ccccc1)c1ccccc1, O=C([CH-]C(=O)c1ccccc1)c1ccccc1, 338.6
- methoxy: COC(=O)CC(=O)c1ccccc1, COC(=O)[CH-]C(=O)c1ccccc1, 342.3